## Reaction energies, computed (gas phase, 298.15 K, machine-learned potential, ±2 kJ/mol)

reaction: heat of reaction (kJ/mol)
N#CCC#CCN + C (methane) -> CC#CCC#N + CN (methylamine): 11
N#CCC#CCN + [H][H] (hydrogen) -> N#CCC=CCN: -182
N#CCC#CCN + C (methane) -> C#N (hydrogen cyanide) + CCC#CCN: 23
N#CCC#CCN + ClCl (chlorine) -> N#CCC#CC(N)Cl + Cl (hydrogen chloride): -128
N#CCC#CCN + ClCl (chlorine) -> N#CC(Cl)C#CCN + Cl (hydrogen chloride): -87
N#CCC#CCN + O (water) -> NCC#CCC(N)=O: -90